Computed electron affinities of radicals (gas phase, 298.15 K, ±0.5 kcal/mol)

| radical | anion | electron affinity (kcal/mol) |
| --- | --- | --- |
| Cc1ncc(C([NH])=O)s1 | Cc1ncc(C([NH-])=O)s1 | 75.4 |